**Computed isomers (gas phase, 298.15 K)**

C8H10F2O2 (±0.9 kJ/mol):

isomer: ΔH relative to the lowest isomer listed (kJ/mol)
- C=CCC(=O)/C=C/[C@@H](O)C(F)F: 0.0
- C=CCC(=O)/C=C\[C@@H](O)C(F)F: 0.5

C17H20N4O2S (±4 kJ/mol):

- CC(C)(C)c1ccn(Cc2ccnc3c(S(N)(=O)=O)cccc23)n1: 0.0
- O=C(Cc1ccccc1CCOc1nncs1)[C@@]12CCCN[C@@H]1N2: 174.8

C14H20O2Si (±1.1 kJ/mol):

- C[Si](C)(C)[C@@H]1C(=O)OC[C@H]1Cc1ccccc1: 0.0
- C[Si](C)(C)[C@@H]1C(=O)OC[C@@H]1Cc1ccccc1: 10.0

C15H21N3O4S (±4 kJ/mol):

- CS(=O)(=O)c1ccc(NC(=O)N[C@@]23CCO[C@@H]2CCCN3)cc1: 0.0
- C=CN(OC(=O)OC)[C@@]1(N(C)C(=O)c2ccc[nH]2)CC[C@@H]1SC: 286.1
- C[C@@H]1C[C@@H](C)[C@@]2(C)C[C@@H](Sc3cnc([N+](=O)[O-])cn3)O[C@@]2(O)C1: 291.6

C13H16ClN3Si (±1.2 kJ/mol):

- C[Si](C)(C)c1ccccc1/C=C/n1cnnc1Cl: 0.0
- C[Si](C)(C)c1ccccc1/C=C\n1cnnc1Cl: 1.7

C6H11NS (±0.8 kJ/mol):

- CN(C)/C=C/C=C\S: 0.0
- CN(C)/C=C/C=C/S: 2.5
- CN(C)/C=C\C=C/S: 15.7
- CN(C)/C=C\C=C\S: 21.2